## Interaction energies of CSSCCl and thiophene, c1ccsc1, C···S (computed, gas phase, molecules kept rigid in the shapes that they have in contact, zero with the same shapes far apart, ±0.4 kJ/mol)

{"distance_angstrom": 3.36, "energy_kj_per_mol": -12}
{"distance_angstrom": 3.56, "energy_kj_per_mol": -20}
{"distance_angstrom": 3.76, "energy_kj_per_mol": -22}
{"distance_angstrom": 3.96, "energy_kj_per_mol": -21}
{"distance_angstrom": 4.16, "energy_kj_per_mol": -18}
{"distance_angstrom": 4.46, "energy_kj_per_mol": -14}
{"distance_angstrom": 4.76, "energy_kj_per_mol": -11}
{"distance_angstrom": 5.26, "energy_kj_per_mol": -7}
{"distance_angstrom": 5.76, "energy_kj_per_mol": -4}
{"distance_angstrom": 6.76, "energy_kj_per_mol": -2}
{"distance_angstrom": 7.76, "energy_kj_per_mol": -1}
{"distance_angstrom": 9.76, "energy_kj_per_mol": 0}